# Proton affinities (calculated, isolated molecules, 298.15 K, ±2 kJ/mol)

## CNc1nc(NN)n(C(C)(CN)CC(=O)O)n1

ion formed: atom | proton affinity (kJ/mol)
CNc1nn(C(C)(CN)CC(=O)O)c(NN)[nH+]1: N | 1006
CNc1nc(NN)n(C(C)(C[NH3+])CC(=O)O)n1: N | 998
CNc1nc(NN)n(C(C)(CN)CC(=O)O)[nH+]1: N | 988
CNc1nc(N[NH3+])n(C(C)(CN)CC(=O)O)n1: N | 959
C[NH2+]c1nc(NN)n(C(C)(CN)CC(=O)O)n1: N | 947

## CNc1ncc(Cl)nn1

CNc1ncc(Cl)n[nH+]1: N | 914
CNc1ncc(Cl)[nH+]n1: N | 896
CNc1nnc(Cl)c[nH+]1: N | 858
C[NH2+]c1ncc(Cl)nn1: N | 841

## CNc1ncc(OC(F)(F)F)cc1OC

CNc1[nH+]cc(OC(F)(F)F)cc1OC: N | 952
C[NH2+]c1ncc(OC(F)(F)F)cc1OC: N | 904
CNc1ncc([OH+]C(F)(F)F)cc1OC: O | 715

## CNc1ncc(S(=O)(=O)NC(OC(=O)O)c2ocnc2Cl)o1

CNc1[nH+]cc(S(=O)(=O)NC(OC(=O)O)c2ocnc2Cl)o1: N | 924
C[NH2+]c1ncc(S(=O)(=O)NC(OC(=O)O)c2ocnc2Cl)o1: N | 867
CNc1ncc(S(=O)(=O)NC(OC(=O)O)c2oc[nH+]c2Cl)o1: N | 863
CNc1ncc(S(=O)(=O)NC(OC(O)=[OH+])c2ocnc2Cl)o1: O | 862
CNc1ncc(S(=O)(=[OH+])NC(OC(=O)O)c2ocnc2Cl)o1: O | 855

## CNc1ncc[nH]1

CNc1[nH]cc[nH+]1: N | 983
C[NH2+]c1ncc[nH]1: N | 876

## CNc1ncccn1

CNc1nccc[nH+]1: N | 929
C[NH2+]c1ncccn1: N | 886